**Calculated reaction thermochemistry (isolated molecules, 298.15 K, from a machine-learned potential, ±0.03 eV)**

reaction	type	ΔH (eV)	Gibbs energy of reaction (eV)	log10 K
CCCC(=S)c1ccc(N)cc1 + chlorine, ClCl -> CCCC(=S)c1ccc(N)c(Cl)c1 + hydrogen chloride, Cl	chlorination of the aromatic ring	-1.308	-1.272	21.5
CCCC(=S)c1ccc(N)cc1 + nitric acid, O[N+](=O)[O-] -> CCCC(=S)c1ccc(N)c([N+](=O)[O-])c1 + water, O	nitration of the aromatic ring with nitric acid	-1.406	-1.340	22.6
CCCC(=S)c1ccc(N)cc1 + chlorine, ClCl -> CC(Cl)CC(=S)c1ccc(N)cc1 + hydrogen chloride, Cl	chlorination of a saturated carbon	-1.363	-1.319	22.3
CCCC(=S)c1ccc(N)cc1 + chlorine, ClCl -> CCCC(=S)c1ccc(N)cc1Cl + hydrogen chloride, Cl	chlorination of the aromatic ring	-1.100	-1.062	17.9